**Conformers of CC(C)c1ccc(/C=N\O)c(CN)n1 (computed, isolated molecules, atoms numbered as in the SMILES, hydrogens last, from a machine-learned potential, ±0.1 kcal/mol)**

conformer: shape | relative energy (kcal/mol)
1: C1-C2-C4-C5 -120°; C6-C7-C8-N9 -33°; C8-N9-O10-H25 -177°; C7-C11-C12-N13 75°; C11-C12-N13-H28 62° | 0.00
2: C1-C2-C4-C5 65°; C6-C7-C8-N9 -33°; C8-N9-O10-H25 -177°; C7-C11-C12-N13 75°; C11-C12-N13-H28 62° | 0.86